# Calculated conformers (gas phase, atoms numbered as in the SMILES, hydrogens last, ±0.004 eV)

## CC(C)(C)[C@@H](Cc1ccncc1)N=O

conformer,shape,ΔE (eV)
1,C1-C2-C5-C6 71°; C2-C5-C6-C7 -166°; C5-C6-C7-C8 84°; C2-C5-N13-O14 124°,0.000
2,C1-C2-C5-C6 66°; C2-C5-C6-C7 -162°; C5-C6-C7-C8 80°; C2-C5-N13-O14 -112°,0.036
3,C1-C2-C5-C6 -46°; C2-C5-C6-C7 -68°; C5-C6-C7-C8 118°; C2-C5-N13-O14 132°,0.052
4,C1-C2-C5-C6 -178°; C2-C5-C6-C7 -168°; C5-C6-C7-C8 1°; C2-C5-N13-O14 -110°,0.090

## CC(C)(C)C[C@@H](N=O)C(=O)O

conformer,shape,ΔE (eV)
1,C1-C2-C5-C6 56°; C2-C5-C6-N7 162°; C5-C6-N7-O8 -107°; C5-C6-C9-O10 -34°; C6-C9-O11-H24 177°,0.000
2,C1-C2-C5-C6 67°; C2-C5-C6-N7 172°; C5-C6-N7-O8 -94°; C5-C6-C9-O10 129°; C6-C9-O11-H24 -177°,0.016
3,C1-C2-C5-C6 67°; C2-C5-C6-N7 91°; C5-C6-N7-O8 11°; C5-C6-C9-O10 -23°; C6-C9-O11-H24 176°,0.038
4,C1-C2-C5-C6 68°; C2-C5-C6-N7 88°; C5-C6-N7-O8 -134°; C5-C6-C9-O10 117°; C6-C9-O11-H24 180°,0.044
5,C1-C2-C5-C6 -55°; C2-C5-C6-N7 93°; C5-C6-N7-O8 6°; C5-C6-C9-O10 110°; C6-C9-O11-H24 179°,0.050

## CC(C)(C)C[C@@H](N=O)OC(F)(F)F

conformer,shape,ΔE (eV)
1,C1-C2-C5-C6 69°; C2-C5-C6-N7 163°; C5-C6-N7-O8 116°; C5-C6-O9-C10 149°; C6-O9-C10-F11 173°,0.000
2,C1-C2-C5-C6 65°; C2-C5-C6-N7 169°; C5-C6-N7-O8 -81°; C5-C6-O9-C10 155°; C6-O9-C10-F11 175°,0.015
3,C1-C2-C5-C6 -176°; C2-C5-C6-N7 93°; C5-C6-N7-O8 121°; C5-C6-O9-C10 145°; C6-O9-C10-F11 -67°,0.064
4,C1-C2-C5-C6 -59°; C2-C5-C6-N7 88°; C5-C6-N7-O8 119°; C5-C6-O9-C10 146°; C6-O9-C10-F11 172°,0.067
5,C1-C2-C5-C6 -77°; C2-C5-C6-N7 -78°; C5-C6-N7-O8 133°; C5-C6-O9-C10 137°; C6-O9-C10-F11 172°,0.088

## CC(C)[C@@H](CC(=O)O)N=O

conformer,shape,ΔE (eV)
1,C1-C2-C4-C5 73°; C2-C4-C5-C6 -167°; C4-C5-C6-O7 24°; C5-C6-O8-H21 -178°; C2-C4-N9-O10 -132°,0.000
2,C1-C2-C4-C5 171°; C2-C4-C5-C6 -166°; C4-C5-C6-O7 24°; C5-C6-O8-H21 -178°; C2-C4-N9-O10 -134°,0.023
3,C1-C2-C4-C5 57°; C2-C4-C5-C6 -179°; C4-C5-C6-O7 11°; C5-C6-O8-H21 -179°; C2-C4-N9-O10 102°,0.066
4,C1-C2-C4-C5 77°; C2-C4-C5-C6 -68°; C4-C5-C6-O7 120°; C5-C6-O8-H21 -179°; C2-C4-N9-O10 -125°,0.069
5,C1-C2-C4-C5 178°; C2-C4-C5-C6 -90°; C4-C5-C6-O7 -23°; C5-C6-O8-H21 177°; C2-C4-N9-O10 111°,0.070